# Reaction energies (calculated, gas phase, 298.15 K, machine-learned potential, ±3 kJ/mol)

{"reaction": "CC(C)(C)CNS(=O)(=O)CO + C (methane) ⇌ CC (ethane) + CC(C)CNS(=O)(=O)CO", "reaction_enthalpy_kj_per_mol": 23.1, "gibbs_energy_of_reaction_kj_per_mol": 17.0}
{"reaction": "CC(C)(C)CNS(=O)(=O)CS(C)(=O)=O + ClCl (chlorine) ⇌ CC(C)(C)CNS(=O)(=O)C(Cl)S(C)(=O)=O + Cl (hydrogen chloride)", "reaction_enthalpy_kj_per_mol": -88.2, "gibbs_energy_of_reaction_kj_per_mol": -85.5}
{"reaction": "CC(C)(C)CNS(=O)(=O)C[N+](=O)[O-] + C (methane) ⇌ CC(C)(C)C (neopentane) + CNS(=O)(=O)C[N+](=O)[O-]", "reaction_enthalpy_kj_per_mol": 21.2, "gibbs_energy_of_reaction_kj_per_mol": 15.9}
{"reaction": "CC(C)(C)CS(=O)(=O)NCBr + N (ammonia) ⇌ CC(C)(C)CS(=O)(=O)NCN + Br (hydrogen bromide)", "reaction_enthalpy_kj_per_mol": 8.7, "gibbs_energy_of_reaction_kj_per_mol": 9.6}
{"reaction": "CC(C)(C)CS(=O)(=O)NCC(=O)O + CO (methanol) ⇌ COC(=O)CNS(=O)(=O)CC(C)(C)C + O (water)", "reaction_enthalpy_kj_per_mol": -22.6, "gibbs_energy_of_reaction_kj_per_mol": -16.9}
{"reaction": "CC(C)(C)CS(=O)(=O)NCC(F)(F)F + C (methane) ⇌ CC(C)C (isobutane) + CCS(=O)(=O)NCC(F)(F)F", "reaction_enthalpy_kj_per_mol": 13.9, "gibbs_energy_of_reaction_kj_per_mol": 2.3}
{"reaction": "CC(C)(C)CS(=O)(=O)NCC=O + NO (hydroxylamine) ⇌ CC(C)(C)CS(=O)(=O)NCC=NO + O (water)", "reaction_enthalpy_kj_per_mol": -49.2, "gibbs_energy_of_reaction_kj_per_mol": -41.7}
{"reaction": "CC(C)(C)CS(=O)(=O)NCCN + C (methane) ⇌ CC(C)C (isobutane) + CCS(=O)(=O)NCCN", "reaction_enthalpy_kj_per_mol": 12.9, "gibbs_energy_of_reaction_kj_per_mol": 2.4}
{"reaction": "CC(C)(C)CS(=O)(=O)NCCO + C (methane) ⇌ CC (ethane) + CC(C)CS(=O)(=O)NCCO", "reaction_enthalpy_kj_per_mol": 16.4, "gibbs_energy_of_reaction_kj_per_mol": 9.6}
{"reaction": "CC(C)(C)CS(=O)(=O)NCCl + ClCl (chlorine) ⇌ CC(C)(CCl)CS(=O)(=O)NCCl + Cl (hydrogen chloride)", "reaction_enthalpy_kj_per_mol": -121.0, "gibbs_energy_of_reaction_kj_per_mol": -118.8}
{"reaction": "CC(C)(C)CS(=O)(=O)NCN + ClCl (chlorine) ⇌ CC(C)(C)C(Cl)S(=O)(=O)NCN + Cl (hydrogen chloride)", "reaction_enthalpy_kj_per_mol": -100.6, "gibbs_energy_of_reaction_kj_per_mol": -98.2}
{"reaction": "CC(C)(C)CS(=O)(=O)NCS + ClCl (chlorine) ⇌ CC(C)(CCl)CS(=O)(=O)NCS + Cl (hydrogen chloride)", "reaction_enthalpy_kj_per_mol": -121.4, "gibbs_energy_of_reaction_kj_per_mol": -118.3}